Calculated conformers (gas phase, atoms numbered as in the SMILES, hydrogens last, machine-learned potential, ±0.4 kJ/mol)

CCO[C@H]1NCC[C@](F)(C(=O)OCF)C[C@H](O)[C@@H]1Cl:

| conformer | shape | relative energy (kJ/mol) |
| --- | --- | --- |
| 1 | C1-C2-O3-C4 180°; C2-O3-C4-N5 80°; C7-C8-C10-O11 6°; C8-C10-O12-C13 -177°; C10-O12-C13-F14 -85° | 0.00 |
| 2 | C1-C2-O3-C4 -178°; C2-O3-C4-N5 80°; C7-C8-C10-O11 -175°; C8-C10-O12-C13 179°; C10-O12-C13-F14 -85° | 1.64 |
| 3 | C1-C2-O3-C4 -177°; C2-O3-C4-N5 72°; C7-C8-C10-O11 114°; C8-C10-O12-C13 -175°; C10-O12-C13-F14 83° | 2.35 |
| 4 | C1-C2-O3-C4 175°; C2-O3-C4-N5 74°; C7-C8-C10-O11 -39°; C8-C10-O12-C13 177°; C10-O12-C13-F14 180° | 2.72 |
| 5 | C1-C2-O3-C4 83°; C2-O3-C4-N5 85°; C7-C8-C10-O11 8°; C8-C10-O12-C13 -176°; C10-O12-C13-F14 84° | 3.34 |

CCO[C@H]1NCC[C@@](F)(C(=O)OCF)C[C@H](O)[C@H]1Cl:

| conformer | shape | relative energy (kJ/mol) |
| --- | --- | --- |
| 1 | C1-C2-O3-C4 85°; C2-O3-C4-N5 83°; C7-C8-C10-O11 37°; C8-C10-O12-C13 -177°; C10-O12-C13-F14 -83° | 0.00 |
| 2 | C1-C2-O3-C4 -71°; C2-O3-C4-N5 110°; C7-C8-C10-O11 38°; C8-C10-O12-C13 -176°; C10-O12-C13-F14 -179° | 8.49 |
| 3 | C1-C2-O3-C4 -176°; C2-O3-C4-N5 77°; C7-C8-C10-O11 -108°; C8-C10-O12-C13 176°; C10-O12-C13-F14 -81° | 11.38 |
| 4 | C1-C2-O3-C4 77°; C2-O3-C4-N5 71°; C7-C8-C10-O11 -111°; C8-C10-O12-C13 -178°; C10-O12-C13-F14 173° | 12.18 |
| 5 | C1-C2-O3-C4 -175°; C2-O3-C4-N5 81°; C7-C8-C10-O11 -112°; C8-C10-O12-C13 175°; C10-O12-C13-F14 -84° | 13.13 |

CCO[C@H]1NCC[C@]1(NC(=O)Oc1ccccc1)OC(F)(F)F:

| conformer | shape | relative energy (kJ/mol) |
| --- | --- | --- |
| 1 | C1-C2-O3-C4 -178°; C2-O3-C4-N5 75°; C7-C8-N9-C10 161°; C8-N9-C10-O11 -5°; N9-C10-O12-C13 178° | 0.00 |
| 2 | C1-C2-O3-C4 -180°; C2-O3-C4-N5 66°; C7-C8-N9-C10 -48°; C8-N9-C10-O11 -4°; N9-C10-O12-C13 178° | 1.34 |
| 3 | C1-C2-O3-C4 180°; C2-O3-C4-N5 80°; C7-C8-N9-C10 150°; C8-N9-C10-O11 7°; N9-C10-O12-C13 -176° | 5.11 |
| 4 | C1-C2-O3-C4 73°; C2-O3-C4-N5 60°; C7-C8-N9-C10 -37°; C8-N9-C10-O11 -10°; N9-C10-O12-C13 175° | 8.20 |
| 5 | C1-C2-O3-C4 -76°; C2-O3-C4-N5 95°; C7-C8-N9-C10 159°; C8-N9-C10-O11 -4°; N9-C10-O12-C13 177° | 9.02 |

CCO[C@H]1NCC[C@@]1(NC(=O)Oc1ccccc1)OC(F)(F)F:

| conformer | shape | relative energy (kJ/mol) |
| --- | --- | --- |
| 1 | C1-C2-O3-C4 -107°; C2-O3-C4-N5 60°; C7-C8-N9-C10 57°; C8-N9-C10-O11 -15°; N9-C10-O12-C13 178° | 0.00 |
| 2 | C1-C2-O3-C4 -85°; C2-O3-C4-N5 149°; C7-C8-N9-C10 -174°; C8-N9-C10-O11 15°; N9-C10-O12-C13 -177° | 4.43 |
| 3 | C1-C2-O3-C4 -180°; C2-O3-C4-N5 72°; C7-C8-N9-C10 -65°; C8-N9-C10-O11 -13°; N9-C10-O12-C13 175°; hydrogen bond N5-H···O11 2.20 Å | 5.59 |
| 4 | C1-C2-O3-C4 -78°; C2-O3-C4-N5 85°; C7-C8-N9-C10 32°; C8-N9-C10-O11 -15°; N9-C10-O12-C13 177° | 5.85 |
| 5 | C1-C2-O3-C4 -80°; C2-O3-C4-N5 84°; C7-C8-N9-C10 42°; C8-N9-C10-O11 -15°; N9-C10-O12-C13 179° | 6.14 |

CCO[C@H]1NCC[C@]2([N+](=O)[O-])CN[C@]12/N=C/c1conn1:

| conformer | shape | relative energy (kJ/mol) |
| --- | --- | --- |
| 1 | C1-C2-O3-C4 179°; C2-O3-C4-N5 66°; C7-C8-N9-O10 -109°; N13-C14-N15-C16 -127°; N15-C16-C17-C18 9° | 0.00 |
| 2 | C1-C2-O3-C4 175°; C2-O3-C4-N5 63°; C7-C8-N9-O10 -111°; N13-C14-N15-C16 -105°; N15-C16-C17-C18 7° | 0.13 |
| 3 | C1-C2-O3-C4 -179°; C2-O3-C4-N5 71°; C7-C8-N9-O10 -145°; N13-C14-N15-C16 -29°; N15-C16-C17-C18 -2° | 3.44 |
| 4 | C1-C2-O3-C4 71°; C2-O3-C4-N5 58°; C7-C8-N9-O10 70°; N13-C14-N15-C16 -127°; N15-C16-C17-C18 7° | 4.42 |
| 5 | C1-C2-O3-C4 84°; C2-O3-C4-N5 73°; C7-C8-N9-O10 39°; N13-C14-N15-C16 -32°; N15-C16-C17-C18 -2° | 7.45 |

CCO[C@H]1NCC[C@]2([N+](=O)[O-])CN[C@@]12/N=C\c1conn1:

| conformer | shape | relative energy (kJ/mol) |
| --- | --- | --- |
| 1 | C1-C2-O3-C4 173°; C2-O3-C4-N5 61°; C7-C8-N9-O10 -2°; N13-C14-N15-C16 63°; N15-C16-C17-C18 0°; hydrogen bond N13-H···O11 2.16 Å | 0.00 |
| 2 | C1-C2-O3-C4 85°; C2-O3-C4-N5 71°; C7-C8-N9-O10 9°; N13-C14-N15-C16 65°; N15-C16-C17-C18 -5°; hydrogen bond N5-H···O10 2.18 Å; hydrogen bond N13-H···O11 2.20 Å | 0.41 |
| 3 | C1-C2-O3-C4 63°; C2-O3-C4-N5 63°; C7-C8-N9-O10 9°; N13-C14-N15-C16 66°; N15-C16-C17-C18 -3°; hydrogen bond N5-H···O10 2.16 Å; hydrogen bond N13-H···O11 2.20 Å | 1.37 |
| 4 | C1-C2-O3-C4 66°; C2-O3-C4-N5 51°; C7-C8-N9-O10 -170°; N13-C14-N15-C16 64°; N15-C16-C17-C18 -1°; hydrogen bond N13-H···O10 2.20 Å | 5.41 |
| 5 | C1-C2-O3-C4 82°; C2-O3-C4-N5 69°; C7-C8-N9-O10 15°; N13-C14-N15-C16 70°; N15-C16-C17-C18 -1°; hydrogen bond N5-H···O10 2.10 Å | 11.96 |